## Conformers (calculated, gas phase, atoms numbered as in the SMILES, hydrogens last, ±0.1 kcal/mol)

### CO[C@H]1OCN[C@H]2[C@@H](CN)CS[C@@]12C(C)(C)C

conformer: shape, energy above the lowest (kcal/mol)
1: C1-O2-C3-O4 63°; C7-C8-C9-N10 -56°; C8-C9-N10-H29 78°; S12-C13-C14-C15 171°, 0.00
2: C1-O2-C3-O4 63°; C7-C8-C9-N10 -174°; C8-C9-N10-H29 -175°; S12-C13-C14-C15 172°, 0.33
3: C1-O2-C3-O4 62°; C7-C8-C9-N10 -68°; C8-C9-N10-H29 -75°; S12-C13-C14-C15 171°, 0.67
4: C1-O2-C3-O4 63°; C7-C8-C9-N10 -173°; C8-C9-N10-H29 55°; S12-C13-C14-C15 51°, 0.90

### CO[C@H]1OCN[C@@H]2[C@@H](CN)CS[C@]12C(C)(C)C

1: C1-O2-C3-O4 70°; C7-C8-C9-N10 -79°; C8-C9-N10-H29 -176°; S12-C13-C14-C15 -44°; O2 on C3 equatorial; C8 on C7 axial; S12 on C13 equatorial; C14 on C13 axial; hydrogen bond N10-H···N6 2.30 Å, 0.00
2: C1-O2-C3-O4 70°; C7-C8-C9-N10 50°; C8-C9-N10-H29 -83°; S12-C13-C14-C15 -165°; O2 on C3 equatorial; C8 on C7 axial; S12 on C13 equatorial; C14 on C13 axial, 0.49
3: C1-O2-C3-O4 69°; C7-C8-C9-N10 61°; C8-C9-N10-H29 -156°; S12-C13-C14-C15 -47°; O2 on C3 equatorial; C8 on C7 axial; S12 on C13 equatorial; C14 on C13 axial, 0.87
4: C1-O2-C3-O4 70°; C7-C8-C9-N10 -76°; C8-C9-N10-H29 50°; S12-C13-C14-C15 74°; O2 on C3 equatorial; C8 on C7 axial; S12 on C13 equatorial; C14 on C13 axial, 0.91
5: C1-O2-C3-O4 70°; C7-C8-C9-N10 -179°; C8-C9-N10-H29 61°; S12-C13-C14-C15 -45°; O2 on C3 equatorial; C8 on C7 axial; S12 on C13 equatorial; C14 on C13 axial, 1.23

### CO[C@H]1OCNC[C@@]1(C(=O)Nc1cccnc1)N(C)C

1: C1-O2-C3-O4 63°; C7-C8-C9-O10 -87°; C8-C9-N11-C12 -177°; C9-N11-C12-C13 -177°; C7-C8-N18-C19 38°; O2 on C3 axial; C9 on C8 axial; N18 on C8 equatorial; hydrogen bond N11-H···N18 2.04 Å, 0.00
2: C1-O2-C3-O4 64°; C7-C8-C9-O10 -8°; C8-C9-N11-C12 -179°; C9-N11-C12-C13 167°; C7-C8-N18-C19 -58°; O2 on C3 axial; C9 on C8 axial; N18 on C8 equatorial; hydrogen bond N6-H···O10 2.15 Å, 0.82
3: C1-O2-C3-O4 70°; C7-C8-C9-O10 -25°; C8-C9-N11-C12 175°; C9-N11-C12-C13 2°; C7-C8-N18-C19 -54°; hydrogen bond N11-H···N18 2.14 Å, 1.00
4: C1-O2-C3-O4 63°; C7-C8-C9-O10 13°; C8-C9-N11-C12 -176°; C9-N11-C12-C13 -4°; C7-C8-N18-C19 -74°; O2 on C3 axial; C9 on C8 axial; N18 on C8 equatorial, 1.16
5: C1-O2-C3-O4 67°; C7-C8-C9-O10 -160°; C8-C9-N11-C12 171°; C9-N11-C12-C13 17°; C7-C8-N18-C19 161°; O2 on C3 axial; C9 on C8 axial; N18 on C8 equatorial, 2.42

### CO[C@H]1OCNC[C@H]1NO

1: C1-O2-C3-O4 67°; C7-C8-N9-O10 -56°; C8-N9-O10-H22 -125°; O2 on C3 axial; N9 on C8 equatorial, 0.00
2: C1-O2-C3-O4 64°; C7-C8-N9-O10 -82°; C8-N9-O10-H22 131°; O2 on C3 equatorial; N9 on C8 axial, 1.02
3: C1-O2-C3-O4 66°; C7-C8-N9-O10 64°; C8-N9-O10-H22 51°; O2 on C3 equatorial; N9 on C8 axial; hydrogen bond O10-H···O4 2.11 Å, 2.42
4: C1-O2-C3-O4 67°; C7-C8-N9-O10 -55°; C8-N9-O10-H22 -123°; O2 on C3 axial; N9 on C8 equatorial, 3.32
5: C1-O2-C3-O4 68°; C7-C8-N9-O10 -179°; C8-N9-O10-H22 125°, 3.72